**Geometry, calculated (gas phase, Å, at the energy minimum)**

CNc1cn[nH]c1C[C@@H]1CCC[C@H]2CCC[C@H]21, C14H23N3:

Rotational constants (GHz): 0.829, 0.309, 0.257

40
CNc1cn[nH]c1C[C@@H]1CCC[C@H]2CCC[C@H]21 C14H23N3
C 2.5644 -3.5503 1.8126
N 1.3244 -2.8674 1.4909
C 1.1445 -1.6291 2.1278
C 1.9297 -1.0402 3.1428
N 1.4083 0.1145 3.5585
N 0.3083 0.2638 2.8115
C 0.0902 -0.7532 1.9360
C -1.0859 -0.8103 1.0232
C -0.8751 -0.1593 -0.3552
C 0.1496 -0.9308 -1.1839
C 0.2732 -0.3573 -2.5896
C 0.6928 1.1074 -2.5358
C -0.2121 1.9391 -1.6344
C -1.6202 2.2184 -2.1865
C -2.5193 2.4313 -0.9465
C -1.6010 2.2096 0.2716
C -0.4738 1.3166 -0.2533
H 2.5647 -3.8211 2.8674
H 3.4582 -2.9471 1.6155
H 2.6250 -4.4665 1.2309
H 1.1989 -2.7872 0.4939
H 2.8344 -1.4076 3.5947
H -0.2590 1.0816 2.9358
H -1.9417 -0.3494 1.5202
H -1.3451 -1.8618 0.8766
H -1.8358 -0.2242 -0.8801
H 1.1236 -0.8763 -0.6834
H -0.1395 -1.9848 -1.2309
H -0.6871 -0.4578 -3.1021
H 0.9982 -0.9285 -3.1711
H 1.7152 1.1603 -2.1511
H 0.7126 1.5364 -3.5400
H 0.2716 2.9048 -1.4590
H -1.6172 3.0826 -2.8494
H -1.9753 1.3714 -2.7742
H -2.9684 3.4226 -0.9290
H -3.3397 1.7144 -0.9410
H -1.1754 3.1619 0.5939
H -2.1391 1.7911 1.1230
H 0.4228 1.3825 0.3693

CNc1cn[nH]c1NC(=O)Cc1noc(O[C@@H](C)S(C)(=O)=O)n1, C11H16N6O5S:

Rotational constants (GHz): 0.426, 0.108, 0.095

39
CNc1cn[nH]c1NC(=O)Cc1noc(O[C@@H](C)S(C)(=O)=O)n1 C11H16N6O5S
C 0.6963 4.0341 -4.6379
N -0.1318 3.3329 -3.6558
C 0.2661 3.5512 -2.3121
C 0.3776 4.7094 -1.5106
N 0.8264 4.4257 -0.2934
N 1.0132 3.0877 -0.2975
C 0.6911 2.5379 -1.4807
N 0.7732 1.1906 -1.7986
C 1.1756 0.2175 -0.9451
O 1.4968 0.4419 0.2098
C 1.2280 -1.1749 -1.5532
C 1.0283 -2.1989 -0.4990
N 1.9246 -3.1043 -0.2364
O 1.3466 -3.8236 0.8387
C 0.1809 -3.2346 1.0626
O -0.5144 -3.7348 2.0617
C -1.6806 -2.9883 2.4427
C -2.7463 -3.9573 2.8823
S -1.2663 -1.9037 3.8353
C 0.1398 -0.9881 3.2931
O -2.3847 -1.0148 3.9551
O -0.8718 -2.7284 4.9368
N -0.1012 -2.2390 0.2838
H 0.7071 5.1190 -4.5009
H 0.3308 3.8102 -5.6380
H 1.7194 3.6731 -4.5565
H -1.1015 3.5871 -3.7819
H 0.1495 5.7302 -1.7680
H 1.3451 2.5915 0.5105
H 0.4845 0.9732 -2.7396
H 0.4665 -1.2847 -2.3256
H 2.2065 -1.3212 -2.0102
H -1.9913 -2.3433 1.6239
H -3.6081 -3.4057 3.2509
H -2.3634 -4.5947 3.6754
H -3.0471 -4.5682 2.0345
H -0.0777 -0.4813 2.3571
H 0.9919 -1.6555 3.1975
H 0.3206 -0.2683 4.0890

CNc1cnc(B(O)O)nc1/C=N/O, C6H9BN4O3:

Rotational constants (GHz): 1.078, 0.408, 0.297

23
CNc1cnc(B(O)O)nc1/C=N/O C6H9BN4O3
C 2.9870 1.0160 0.8697
N 1.6102 0.7240 1.1807
C 0.7342 0.2535 0.2621
C 1.1075 0.0004 -1.0694
N 0.2589 -0.4587 -1.9769
C -1.0145 -0.6872 -1.5954
B -1.9584 -1.2293 -2.7336
O -1.4277 -1.4287 -3.9692
O -3.2653 -1.4893 -2.4883
N -1.4684 -0.4783 -0.3579
C -0.6211 -0.0174 0.5652
C -1.2236 0.1752 1.8798
N -0.5516 0.6078 2.8811
O -1.3635 0.7008 4.0104
H 3.0715 1.7799 0.0939
H 3.5229 0.1255 0.5349
H 3.4712 1.3872 1.7676
H 1.2530 0.8765 2.1096
H 2.1234 0.1782 -1.3963
H -0.4942 -1.1885 -3.9479
H -3.7096 -1.8110 -3.2755
H -2.2779 -0.0664 1.9714
H -0.7638 1.0297 4.6840

CNc1cnc(B(O)O)nc1/C=N\O, C6H9BN4O3:

Rotational constants (GHz): 0.858, 0.539, 0.332

23
CNc1cnc(B(O)O)nc1/C=N\O C6H9BN4O3
C -2.2784 1.8555 1.9691
N -1.0187 1.1404 1.9456
C -0.6078 0.5025 0.7996
C -1.4474 0.3259 -0.3023
N -1.0615 -0.3048 -1.4121
C 0.1903 -0.7738 -1.4610
B 0.6117 -1.4827 -2.8053
O 1.8666 -1.9714 -2.9344
O -0.2985 -1.5797 -3.8057
N 1.0617 -0.6663 -0.4489
C 0.6874 -0.0564 0.6784
C 1.6502 0.0084 1.7732
N 2.8894 -0.3637 1.7864
O 3.4211 -0.8926 0.6583
H -3.1073 1.1595 1.8499
H -2.3822 2.3352 2.9374
H -2.3479 2.6174 1.1875
H -0.2843 1.5647 2.4826
H -2.4603 0.7037 -0.2919
H 2.0106 -2.3783 -3.7913
H -1.1263 -1.1743 -3.5249
H 1.3263 0.3898 2.7311
H 2.7053 -0.9589 -0.0211